# Bond lengths and angles (computed, isolated molecules, atoms numbered as in the SMILES, hydrogens last)

## Nc1ccc(-c2cccc(C(=O)O)c2)cc1

bond,length (Å)
N1-C2,1.395
C2:C3,1.396
C3:C4,1.387
C4:C5,1.397
C5-C6,1.477
C6:C7,1.400
C7:C8,1.389
C8:C9,1.389
C9:C10,1.394
C10-C11,1.483
C11=O12,1.205
C11-O13,1.350
C10:C14,1.393
C5:C15,1.397
C15:C16,1.386
C16:C2,1.396
C14:C6,1.394

angle,value (degrees)
N1-C2-C3,120.7
N1-C2-C16,120.7
C3-C2-C16,118.5
C2-C3-C4,120.5
C3-C4-C5,121.4
C4-C5-C6,121.2
C4-C5-C15,117.7
C6-C5-C15,121.1
C5-C6-C7,121.0
C5-C6-C14,120.8
C7-C6-C14,118.2
C6-C7-C8,121.1
C7-C8-C9,120.3
C8-C9-C10,119.1

## Nc1ccc(-c2cccc(C3CCC3)c2)cc1

bond,length (Å)
N1-C2,1.398
C2:C3,1.396
C3:C4,1.387
C4:C5,1.397
C5-C6,1.478
C6:C7,1.399
C7:C8,1.388
C8:C9,1.391
C9:C10,1.394
C10-C11,1.498
C11-C12,1.551
C12-C13,1.543
C13-C14,1.544
C10:C15,1.395
C5:C16,1.397
C16:C17,1.387
C17:C2,1.396
C15:C6,1.396
C14-C11,1.550

angle,value (degrees)
N1-C2-C3,120.7
N1-C2-C17,120.8
C3-C2-C17,118.5
C2-C3-C4,120.5
C3-C4-C5,121.4
C4-C5-C6,121.2
C4-C5-C16,117.6
C6-C5-C16,121.2
C5-C6-C7,120.9
C5-C6-C15,120.6
C7-C6-C15,118.5
C6-C7-C8,120.3
C7-C8-C9,120.3
C8-C9-C10,120.6

## Nc1ccc(-c2cccc(CO)c2)cc1

bond,length (Å)
N1-C2,1.396
C2:C3,1.396
C3:C4,1.387
C4:C5,1.397
C5-C6,1.477
C6:C7,1.396
C7:C8,1.392
C8:C9,1.387
C9:C10,1.396
C10-C11,1.504
C11-O12,1.422
C10:C13,1.390
C5:C14,1.397
C14:C15,1.387
C15:C2,1.396
C13:C6,1.400

angle,value (degrees)
N1-C2-C3,120.8
N1-C2-C15,120.7
C3-C2-C15,118.5
C2-C3-C4,120.6
C3-C4-C5,121.4
C4-C5-C6,121.3
C4-C5-C14,117.6
C6-C5-C14,121.2
C5-C6-C7,121.1
C5-C6-C13,120.8
C7-C6-C13,118.2
C6-C7-C8,120.7
C7-C8-C9,120.4
C8-C9-C10,119.9

## Nc1ccc(-c2cccc(N)c2)cc1

bond,length (Å)
N1-C2,1.398
C2:C3,1.396
C3:C4,1.387
C4:C5,1.397
C5-C6,1.478
C6:C7,1.398
C7:C8,1.389
C8:C9,1.388
C9:C10,1.396
C10-N11,1.399
C10:C12,1.394
C5:C13,1.397
C13:C14,1.387
C14:C2,1.396
C12:C6,1.395

angle,value (degrees)
N1-C2-C3,120.7
N1-C2-C14,120.7
C3-C2-C14,118.5
C2-C3-C4,120.6
C3-C4-C5,121.4
C4-C5-C6,121.3
C4-C5-C13,117.6
C6-C5-C13,121.1
C5-C6-C7,120.8
C5-C6-C12,120.2
C7-C6-C12,119.0
C6-C7-C8,119.9
C7-C8-C9,120.9
C8-C9-C10,119.8

## Nc1ccc(-c2cccc(O)c2)cc1

bond,length (Å)
N1-C2,1.397
C2:C3,1.396
C3:C4,1.387
C4:C5,1.397
C5-C6,1.477
C6:C7,1.396
C7:C8,1.390
C8:C9,1.388
C9:C10,1.390
C10-O11,1.365
C10:C12,1.389
C5:C13,1.397
C13:C14,1.387
C14:C2,1.396
C12:C6,1.398

angle,value (degrees)
N1-C2-C3,120.7
N1-C2-C14,120.7
C3-C2-C14,118.5
C2-C3-C4,120.6
C3-C4-C5,121.4
C4-C5-C6,121.1
C4-C5-C13,117.6
C6-C5-C13,121.3
C5-C6-C7,121.0
C5-C6-C12,120.3
C7-C6-C12,118.7
C6-C7-C8,120.2
C7-C8-C9,121.0
C8-C9-C10,118.9

## Nc1cccc(-c2ccc(F)cc2)c1

bond,length (Å)
N1-C2,1.397
C2:C3,1.396
C3:C4,1.388
C4:C5,1.389
C5:C6,1.397
C6-C7,1.479
C7:C8,1.397
C8:C9,1.389
C9:C10,1.383
C10-F11,1.344
C10:C12,1.382
C12:C13,1.389
C6:C14,1.394
C14:C2,1.395
C13:C7,1.397

angle,value (degrees)
N1-C2-C3,120.5
N1-C2-C14,120.4
C3-C2-C14,119.1
C2-C3-C4,119.9
C3-C4-C5,120.9
C4-C5-C6,119.7
C5-C6-C7,120.7
C5-C6-C14,119.2
C7-C6-C14,120.1
C6-C7-C8,120.7
C6-C7-C13,120.9
C8-C7-C13,118.4
C7-C8-C9,121.2
C8-C9-C10,118.5